Bonds broken and formed, computed (gas phase, 298.15 K, bond dissociation enthalpies in kJ/mol, ±2 kJ/mol)

C#Cc1cc(C2CC2)nc(C(C)C)n1 + O (water) → OC1CC1 (hydroxycyclopropane) + C#Cc1ccnc(C(C)C)n1; broken C-C in C#Cc1cc(C2CC2)nc(C(C)C)n1 466.8, O-H in O (water) 496.4; formed C-O in OC1CC1 (hydroxycyclopropane) 429.6, C-H in C#Cc1ccnc(C(C)C)n1 445.4; ΔH 963.2 - 875.0 = 88.2 kJ/mol

CCc1c[nH]c(C(C)=O)n1 + Br (hydrogen bromide) → CCBr (bromoethane) + CC(=O)c1ncc[nH]1; broken C-C in CCc1c[nH]c(C(C)=O)n1 454.9, Br-H in Br (hydrogen bromide) 364.7; formed C-Br in CCBr (bromoethane) 296.5, C-H in CC(=O)c1ncc[nH]1 492.1; ΔH 819.6 - 788.6 = 31.0 kJ/mol